Relaxed molecules, calculated positions (bohr). Atoms in no particular order

25
C13H11Cl
H 2.811 -0.717 0.149
H 1.371 -2.378 -3.962
H -1.005 0.776 -5.697
H -1.331 5.257 -6.992
C 1.222 -3.738 2.418
H -0.321 -4.943 -2.405
H -2.872 -1.876 0.032
C 2.854 -5.273 6.437
C -1.207 -1.135 -0.898
C -1.781 3.444 0.055
C 2.841 -6.617 8.283
C 2.926 -3.652 4.290
C 1.271 -2.062 0.212
C -1.979 5.959 -0.655
C -1.414 1.542 -1.739
C 0.348 -3.018 -2.316
H 4.455 -2.292 4.211
H -0.300 -5.108 2.516
C -1.261 2.221 -4.275
H 2.821 -7.805 9.898
H -2.257 7.428 0.734
Cl -2.034 9.721 -4.106
C -1.450 4.735 -5.022
H -1.900 2.946 2.035
C -1.805 6.585 -3.201

Bonds of each atom but hydrogen, with their lengths:
C5: C12 2.533, C13 2.771, H18 2.050
C8: C11 2.283, C12 2.691
C9: H7 2.046, C13 2.869, C15 2.814, C16 2.824
C10: C14 2.621, C15 2.640, H24 2.045
C11: C8 2.283, H20 2.005
C12: C5 2.533, C8 2.691, H17 2.048
C13: H1 2.046, C5 2.771, C9 2.869, C16 2.856
C14: C10 2.621, H21 2.041, C25 2.628
C15: C9 2.814, C10 2.640, C19 2.630
C16: H2 2.041, H6 2.040, C9 2.824, C13 2.856
C19: H3 2.043, C15 2.630, C23 2.629
Cl22: C25 3.272
C23: H4 2.041, C19 2.629, C25 2.620
C25: C14 2.628, Cl22 3.272, C23 2.620

Double bond: C5=C12
Triple bond: C8#C11
Aromatic bonds: C10:C14, C10:C15, C14:C25, C15:C19, C19:C23, C23:C25

SMILES: C#C/C=C/[C@H]1C[C@@H]1c1ccc(Cl)cc1

Atoms in the order of the SMILES: C11, C8, C12, C5, C13, C16, C9, C15, C10, C14, C25, Cl22, C23, C19

---

21
C7H9F3O2
H 0.040 -2.924 4.447
C 0.800 -5.455 0.236
O -2.363 3.487 -1.468
C 1.089 0.751 -0.853
H 2.550 1.000 5.511
H -1.166 1.207 2.542
O 2.546 -3.929 1.573
F -5.642 5.830 -2.031
H 2.716 -0.187 -1.655
H 0.170 2.502 -4.362
F -4.661 3.195 -4.976
H -0.452 -6.455 1.541
H 1.890 -6.822 -0.838
C 0.539 0.341 1.836
H -0.346 -4.313 -1.048
C -0.258 2.201 -2.394
H 4.615 0.307 2.829
C 2.759 0.169 3.662
F -2.398 6.505 -4.395
C 1.311 -2.141 3.041
C -3.737 4.730 -3.199

Bonds of each atom but hydrogen, with their lengths:
C2: O7 2.677, H12 2.067, H13 2.052, H15 2.065
O3: C16 2.635, C21 2.536
C4: H9 2.042, C14 2.775, C16 2.508
O7: C2 2.677, C20 2.622
F8: C21 2.491
F11: C21 2.523
C14: C4 2.775, H6 2.038, C18 2.880, C20 2.865
C16: O3 2.635, C4 2.508, H10 2.036
C18: H5 2.038, C14 2.880, H17 2.039, C20 2.796
F19: C21 2.525
C20: H1 2.051, O7 2.622, C14 2.865, C18 2.796
C21: O3 2.536, F8 2.491, F11 2.523, F19 2.525

Double bond: C4=C16

SMILES: CO[C@H]1C[C@H]1/C=C\OC(F)(F)F

Atoms in the order of the SMILES: C2, O7, C20, C18, C14, C4, C16, O3, C21, F19, F11, F8

---

28
C9H17NO
H 2.565 0.627 6.529
H 4.901 0.712 -3.499
C -1.196 -2.911 -0.005
H 4.035 5.519 -2.406
H -1.379 -0.017 4.417
H -0.837 0.567 -4.019
H -7.206 -3.540 -1.163
C 1.434 3.870 0.069
H -4.824 -5.881 -1.533
H -1.246 -3.415 2.006
C -0.048 1.424 3.787
C 0.623 -0.750 -0.473
N 2.480 0.678 4.621
C -0.161 1.667 0.912
H 1.285 -1.968 -4.310
H -0.560 -4.590 -1.049
H 2.450 -1.348 0.287
C -5.384 -4.193 -0.476
H 1.359 5.558 1.237
O -3.641 -2.218 -0.828
C 0.930 -0.211 -3.289
C 2.911 3.862 -1.974
H 3.759 1.980 4.044
H -5.553 -4.696 1.524
C 3.075 1.653 -3.745
H -0.679 3.224 4.599
H -2.133 2.070 0.433
H 3.041 2.329 -5.696

Bonds of each atom but hydrogen, with their lengths:
C3: H10 2.074, C12 2.863, H16 2.077, O20 2.671
C8: C14 2.847, H19 2.054, C22 2.521
C11: H5 2.060, N13 2.765, C14 2.887, H26 2.073
C12: C3 2.863, C14 2.894, H17 2.067, C21 2.884
N13: H1 1.911, C11 2.765, H23 1.914
C14: C8 2.847, C11 2.887, C12 2.894, H27 2.069
C18: H7 2.054, H9 2.069, O20 2.658, H24 2.069
O20: C3 2.671, C18 2.658
C21: H6 2.064, C12 2.884, H15 2.063, C25 2.878
C22: H4 2.048, C8 2.521, C25 2.836
C25: H2 2.069, C21 2.878, C22 2.836, H28 2.065

Double bond: C8=C22

SMILES: COC[C@H]1CCC=C[C@@H]1CN

Atoms in the order of the SMILES: C18, O20, C3, C12, C21, C25, C22, C8, C14, C11, N13